Conformers of C=CCC(=O)N(C)CC=O (calculated, gas phase, atoms numbered as in the SMILES, hydrogens last, ±0.4 kJ/mol)

conformer	shape	ΔE (kJ/mol)
1	C1-C2-C3-C4 -129°; C2-C3-C4-O5 -99°; C3-C4-N6-C7 13°; C4-N6-C8-C9 -85°; N6-C8-C9-O10 -1°	0.00
2	C1-C2-C3-C4 -132°; C2-C3-C4-O5 -4°; C3-C4-N6-C7 15°; C4-N6-C8-C9 -80°; N6-C8-C9-O10 -3°	0.87
3	C1-C2-C3-C4 129°; C2-C3-C4-O5 3°; C3-C4-N6-C7 14°; C4-N6-C8-C9 -83°; N6-C8-C9-O10 -3°	1.50
4	C1-C2-C3-C4 -131°; C2-C3-C4-O5 -100°; C3-C4-N6-C7 174°; C4-N6-C8-C9 81°; N6-C8-C9-O10 -7°	4.49
5	C1-C2-C3-C4 -133°; C2-C3-C4-O5 -102°; C3-C4-N6-C7 -176°; C4-N6-C8-C9 -90°; N6-C8-C9-O10 1°	5.08